Computed dissociation curves (isolated molecules, molecules kept rigid in the shapes that they have in contact, zero with the same shapes far apart, ±0.004 eV):

[Cl-] (chloride) and CC(C)=O (acetone), Cl···H:

distance (Å),energy (eV)
2.15,-0.514
2.35,-0.607
2.55,-0.630
2.75,-0.615
2.95,-0.581
3.25,-0.516
3.55,-0.449
4.05,-0.351
4.55,-0.277
5.55,-0.184
6.55,-0.127
8.55,-0.073

C#C/C=N/C and ClC(Cl)Cl (chloroform), C···Cl:

distance (Å),energy (eV)
3.37,-0.205
3.57,-0.266
3.77,-0.282
3.97,-0.271
4.17,-0.247
4.47,-0.202
4.77,-0.158
5.27,-0.102
5.77,-0.066
6.77,-0.029
7.77,-0.014
9.77,-0.005

NCOCO and c1ccccc1 (benzene), H···C:

distance (Å),energy (eV)
1.97,-0.102
2.17,-0.206
2.37,-0.229
2.57,-0.216
2.77,-0.190
3.07,-0.148
3.37,-0.112
3.87,-0.070
4.37,-0.045
5.37,-0.020
6.37,-0.010
8.37,-0.004